Isomers (computed, gas phase, 298.15 K, from a machine-learned potential, ±0.009 eV)

C11H14N2O

| isomer | relative enthalpy (eV) |
| --- | --- |
| Cc1ccc(/C=N\C(=O)CCN)cc1 | 0.107 |
| Cc1ccc(/C=N/C(=O)CCN)cc1 | 0.000 |

C10H14

| isomer | relative enthalpy (eV) |
| --- | --- |
| C=CC/C=C\C(=C)C(=C)C | 0.015 |
| C=CC/C=C/C(=C)C(=C)C | 0.000 |

C6H9ClO2S

| isomer | relative enthalpy (eV) |
| --- | --- |
| CS(=O)(=O)[C@H]1C[C@H]1/C=C/Cl | 0.077 |
| CS(=O)(=O)[C@H]1C[C@@H]1/C=C/Cl | 0.037 |
| CS(=O)(=O)[C@H]1C[C@H]1/C=C\Cl | 0.025 |
| CS(=O)(=O)[C@H]1C[C@@H]1/C=C\Cl | 0.000 |